Relaxed molecules, calculated positions (nm). Atoms in the order of the SMILES, hydrogens last

**CC(=O)C[C@@H](Cl)NC(C)=O**

atom,x (nm),y (nm),z (nm)
C1,0.0028,0.0598,0.3296
C2,0.0355,0.0186,0.1893
O3,0.1375,0.0535,0.1336
C4,-0.0653,-0.0706,0.1183
C5,-0.1017,-0.0198,-0.0198
Cl6,-0.1809,0.1441,0.0018
N7,0.0094,-0.0129,-0.1065
C8,-0.0075,-0.0213,-0.2426
C9,0.1188,-0.0034,-0.3228
O10,-0.1151,-0.0462,-0.2927
H11,-0.0871,0.1216,0.3271
H12,0.0852,0.1154,0.3728
H13,-0.0202,-0.0280,0.3901
H14,-0.0204,-0.1697,0.1079
H15,-0.1560,-0.0800,0.1776
H16,-0.1788,-0.0798,-0.0668
H17,0.0956,0.0211,-0.0669
H18,0.1675,-0.1003,-0.3337
H19,0.0924,0.0331,-0.4215
H20,0.1885,0.0649,-0.2750

Double bonds: C2=O3, C8=O10

Angles: C1–C2–O3 122°, C1–C2–C4 117°, O3–C2–C4 121°, C2–C4–C5 113°, C4–C5–Cl6 107°, C4–C5–N7 113°, Cl6–C5–N7 112°, C5–N7–C8 121°, N7–C8–C9 115°, N7–C8–O10 122°, C9–C8–O10 123°

C5 [C@@H]: H16, Cl6, N7 clockwise seen from C4

**CCOC(=O)OCCCl**

atom,x (nm),y (nm),z (nm)
C1,0.2175,-0.0717,0.2579
C2,0.1069,-0.1079,0.1624
O3,0.0999,-0.0026,0.0643
C4,0.0064,-0.0202,-0.0281
O5,-0.0695,-0.1132,-0.0356
O6,0.0110,0.0839,-0.1119
C7,-0.0841,0.0786,-0.2192
C8,-0.2196,0.1246,-0.1705
Cl9,-0.3301,0.1338,-0.3098
H10,0.3126,-0.0643,0.2056
H11,0.1970,0.0234,0.3064
H12,0.2261,-0.1486,0.3345
H13,0.0104,-0.1154,0.2123
H14,0.1260,-0.2019,0.1111
H15,-0.0454,0.1464,-0.2946
H16,-0.0899,-0.0224,-0.2590
H17,-0.2136,0.2237,-0.1264
H18,-0.2617,0.0542,-0.0995

Double bond: C4=O5

Angles: C1–C2–O3 107°, C2–O3–C4 114°, O3–C4–O5 126°, O3–C4–O6 108°, O5–C4–O6 126°, C4–O6–C7 115°, O6–C7–C8 110°, C7–C8–Cl9 109°

**CC(=O)OC[C@@H](CC=O)c1cccs1**

atom,x (nm),y (nm),z (nm)
C1,0.2889,0.2454,-0.1208
C2,0.2168,0.1147,-0.1111
O3,0.2666,0.0089,-0.0833
O4,0.0848,0.1299,-0.1370
C5,0.0061,0.0116,-0.1198
C6,-0.0289,-0.0121,0.0270
C7,-0.1025,0.1079,0.0867
C8,-0.0139,0.2195,0.1351
O9,0.1055,0.2118,0.1500
C10,-0.1080,-0.1391,0.0380
C11,-0.0640,-0.2610,0.0818
C12,-0.1639,-0.3620,0.0751
C13,-0.2822,-0.3153,0.0258
S14,-0.2727,-0.1485,-0.0125
H15,0.2529,0.3030,-0.2056
H16,0.3955,0.2270,-0.1290
H17,0.2688,0.3016,-0.0297
H18,0.0596,-0.0743,-0.1596
H19,-0.0843,0.0288,-0.1781
H20,0.0643,-0.0267,0.0817
H21,-0.1610,0.0770,0.1740
H22,-0.1749,0.1498,0.0163
H23,-0.0673,0.3125,0.1615
H24,0.0367,-0.2769,0.1173
H25,-0.1487,-0.4643,0.1057
H26,-0.3741,-0.3690,0.0105

Double bonds: C2=O3, C8=O9
Aromatic bonds: C10:C11, C10:S14, C11:C12, C12:C13, C13:S14

Angles: C1–C2–O3 126°, C1–C2–O4 111°, O3–C2–O4 123°, C2–O4–C5 115°, O4–C5–C6 112°, C5–C6–C7 111°, C5–C6–C10 109°, C7–C6–C10 112°, C6–C7–C8 115°, C7–C8–O9 125°, C6–C10–C11 127°, C6–C10–S14 122°, C11–C10–S14 111°, C10–C11–C12 113°, C11–C12–C13 113°, C12–C13–S14 111°, C10–S14–C13 92°

C6 [C@@H]: H20, C7, C10 clockwise seen from C5

**N#CCC[C@@H](C#N)CCl**

atom,x (nm),y (nm),z (nm)
N1,-0.2130,0.0276,0.2507
C2,-0.2020,0.0292,0.1356
C3,-0.1813,0.0316,-0.0093
C4,-0.0364,0.0659,-0.0439
C5,0.0635,-0.0359,0.0114
C6,0.0366,-0.1685,-0.0457
N7,0.0143,-0.2711,-0.0941
C8,0.2086,0.0007,-0.0193
Cl9,0.2542,0.1513,0.0634
H10,-0.2087,-0.0661,-0.0496
H11,-0.2487,0.1052,-0.0526
H12,-0.0266,0.0706,-0.1524
H13,-0.0110,0.1638,-0.0036
H14,0.0515,-0.0433,0.1198
H15,0.2760,-0.0769,0.0156
H16,0.2232,0.0160,-0.1259

Triple bonds: N1#C2, C6#N7

Angles: N1–C2–C3 177°, C2–C3–C4 111°, C3–C4–C5 113°, C4–C5–C6 110°, C4–C5–C8 113°, C6–C5–C8 108°, C5–C6–N7 178°, C5–C8–Cl9 111°

C5 [C@@H]: H14, C6, C8 clockwise seen from C4

**COC(=O)C[C@@H](O)[C@@H](O)[S@](C)=O**

atom,x (nm),y (nm),z (nm)
C1,-0.3171,0.0695,-0.1533
O2,-0.2517,0.0913,-0.0275
C3,-0.1718,-0.0070,0.0107
O4,-0.1640,-0.1137,-0.0469
C5,-0.0983,0.0261,0.1378
C6,0.0270,-0.0577,0.1616
O7,0.0049,-0.1966,0.1458
C8,0.1518,-0.0174,0.0823
O9,0.2537,-0.1098,0.1068
S10,0.1242,-0.0071,-0.0992
C11,0.2897,0.0508,-0.1362
O12,0.0336,0.1098,-0.1194
H13,-0.2421,0.0568,-0.2308
H14,-0.3804,-0.0187,-0.1484
H15,-0.3762,0.1587,-0.1709
H16,-0.1678,0.0078,0.2199
H17,-0.0745,0.1323,0.1373
H18,0.0562,-0.0441,0.2659
H19,-0.0518,-0.2061,0.0675
H20,0.1849,0.0826,0.1116
H21,0.2086,-0.1946,0.1183
H22,0.3616,-0.0239,-0.1035
H23,0.2946,0.0647,-0.2438
H24,0.3050,0.1458,-0.0852

Double bonds: C3=O4, S10=O12

Angles: C1–O2–C3 115°, O2–C3–O4 124°, O2–C3–C5 112°, O4–C3–C5 124°, C3–C5–C6 114°, C5–C6–O7 113°, C5–C6–C8 116°, O7–C6–C8 109°, C6–C8–O9 109°, C6–C8–S10 114°, O9–C8–S10 109°, C8–S10–C11 95°, C8–S10–O12 106°, C11–S10–O12 106°

C6 [C@@H]: H18, O7, C8 clockwise seen from C5
C8 [C@@H]: H20, O9, S10 clockwise seen from C6

**Nc1ccc([C@@H]2CC[C@@H](C=O)C2)cc1**

atom,x (nm),y (nm),z (nm)
N1,0.0298,-0.0835,-0.4861
C2,0.0248,-0.0693,-0.3470
C3,-0.0868,-0.0121,-0.2854
C4,-0.0891,0.0073,-0.1480
C5,0.0189,-0.0291,-0.0673
C6,0.0169,-0.0078,0.0815
C7,-0.0985,-0.0751,0.1566
C8,-0.1016,-0.0063,0.2943
C9,-0.0257,0.1265,0.2767
C10,0.1064,0.1300,0.3495
O11,0.1540,0.0393,0.4135
C12,0.0024,0.1382,0.1255
C13,0.1296,-0.0858,-0.1300
C14,0.1332,-0.1058,-0.2675
H15,-0.0605,-0.0932,-0.5295
H16,0.0926,-0.1557,-0.5176
H17,-0.1716,0.0175,-0.3457
H18,-0.1773,0.0516,-0.1036
H19,0.1110,-0.0461,0.1225
H20,-0.0859,-0.1830,0.1634
H21,-0.1915,-0.0563,0.1026
H22,-0.0508,-0.0666,0.3693
H23,-0.2034,0.0105,0.3286
H24,-0.0821,0.2132,0.3119
H25,0.1621,0.2249,0.3381
H26,-0.0830,0.1835,0.0750
H27,0.0903,0.1987,0.1024
H28,0.2149,-0.1153,-0.0702
H29,0.2208,-0.1499,-0.3134

Double bond: C10=O11
Aromatic bonds: C2:C3, C2:C14, C3:C4, C4:C5, C5:C13, C13:C14

Angles: N1–C2–C3 121°, N1–C2–C14 121°, C3–C2–C14 119°, C2–C3–C4 120°, C3–C4–C5 122°, C4–C5–C6 122°, C4–C5–C13 117°, C6–C5–C13 121°, C5–C6–C7 116°, C5–C6–C12 115°, C7–C6–C12 102°, C6–C7–C8 105°, C7–C8–C9 106°, C8–C9–C10 113°, C8–C9–C12 106°, C10–C9–C12 108°, C9–C10–O11 126°, C6–C12–C9 103°, C5–C13–C14 122°, C2–C14–C13 120°

C9 [C@@H]: H24, C10, C12 clockwise seen from C8